## Bond lengths and angles (calculated, gas phase, atoms numbered as in the SMILES, hydrogens last)

### N#C[C@@H]1C[C@@H](/C=C/N=C\c2cnc3c(c2)[C@H]2NCC[C@@H]2OC3)C1

bond: length (Å)
N1#C2: 1.157
C2-C3: 1.458
C3-C4: 1.553
C4-C5: 1.551
C5-C6: 1.483
C6=C7: 1.338
C7-N8: 1.398
N8=C9: 1.280
C9-C10: 1.474
C10:C11: 1.398
C11:N12: 1.331
N12:C13: 1.335
C13:C14: 1.400
C14:C15: 1.386
C14-C16: 1.491
C16-N17: 1.456
N17-C18: 1.491
C18-C19: 1.558
C19-C20: 1.515
C20-O21: 1.407
O21-C22: 1.421
C5-C23: 1.549
C23-C3: 1.553
C15:C10: 1.396
C20-C16: 1.517
C22-C13: 1.516
C3-H24: 1.087
C4-H25: 1.087
C4-H26: 1.089
C5-H27: 1.091
C6-H28: 1.085
C7-H29: 1.088
C9-H30: 1.088
C11-H31: 1.084
C15-H32: 1.081
C16-H33: 1.097
N17-H34: 1.015
C18-H35: 1.087
C18-H36: 1.088
C19-H37: 1.087
C19-H38: 1.090
C20-H39: 1.101
C22-H40: 1.096
C22-H41: 1.088
C23-H42: 1.086
C23-H43: 1.089

angle: value (degrees)
N1-C2-C3: 178.6
C2-C3-C4: 112.2
C2-C3-C23: 112.3
C4-C3-C23: 87.5
C3-C4-C5: 88.7
C4-C5-C6: 118.2
C4-C5-C23: 87.8
C6-C5-C23: 119.2
C5-C6-C7: 123.2
C6-C7-N8: 121.8
C7-N8-C9: 120.6
N8-C9-C10: 129.5
C9-C10-C11: 118.1
C9-C10-C15: 124.6

### N#C[C@H]1C[C@H](CCO)[C@H](/C=N/O)[C@@H]([C@@H](CO)CCO)[C@@H](CO)C1

bond: length (Å)
N1#C2: 1.157
C2-C3: 1.468
C3-C4: 1.539
C4-C5: 1.532
C5-C6: 1.535
C6-C7: 1.520
C7-O8: 1.419
C5-C9: 1.550
C9-C10: 1.504
C10=N11: 1.275
N11-O12: 1.406
C9-C13: 1.538
C13-C14: 1.554
C14-C15: 1.532
C15-O16: 1.419
C14-C17: 1.535
C17-C18: 1.518
C18-O19: 1.431
C13-C20: 1.542
C20-C21: 1.526
C21-O22: 1.416
C20-C23: 1.523
C23-C3: 1.553
C3-H24: 1.091
C4-H25: 1.091
C4-H26: 1.092
C5-H27: 1.090
C6-H28: 1.095
C6-H29: 1.092
C7-H30: 1.091
C7-H31: 1.093
O8-H32: 0.959
C9-H33: 1.094
C10-H34: 1.088
O12-H35: 0.960
C13-H36: 1.089
C14-H37: 1.097
C15-H38: 1.090
C15-H39: 1.092
O16-H40: 0.963
C17-H41: 1.091
C17-H42: 1.090
C18-H43: 1.095
C18-H44: 1.091
O19-H45: 0.958
C20-H46: 1.093
C21-H47: 1.092
C21-H48: 1.095
O22-H49: 0.963
C23-H50: 1.089
C23-H51: 1.092

angle: value (degrees)
N1-C2-C3: 177.2
C2-C3-C4: 109.0
C2-C3-C23: 109.4
C4-C3-C23: 116.8
C3-C4-C5: 115.6
C4-C5-C6: 109.0
C4-C5-C9: 113.6
C6-C5-C9: 112.8
C5-C6-C7: 114.7
C6-C7-O8: 112.0
C5-C9-C10: 109.8
C5-C9-C13: 117.2
C10-C9-C13: 111.2
C9-C10-N11: 122.8

### N#C[C@H]1C[C@H](CCO)[C@H](/C=N\O)[C@H]([C@H](CO)CCO)[C@H](CO)C1

bond: length (Å)
N1#C2: 1.157
C2-C3: 1.468
C3-C4: 1.540
C4-C5: 1.532
C5-C6: 1.532
C6-C7: 1.520
C7-O8: 1.419
C5-C9: 1.548
C9-C10: 1.504
C10=N11: 1.277
N11-O12: 1.407
C9-C13: 1.550
C13-C14: 1.551
C14-C15: 1.527
C15-O16: 1.414
C14-C17: 1.540
C17-C18: 1.515
C18-O19: 1.431
C13-C20: 1.545
C20-C21: 1.524
C21-O22: 1.421
C20-C23: 1.532
C23-C3: 1.537
C3-H24: 1.092
C4-H25: 1.089
C4-H26: 1.089
C5-H27: 1.096
C6-H28: 1.093
C6-H29: 1.093
C7-H30: 1.088
C7-H31: 1.095
O8-H32: 0.959
C9-H33: 1.088
C10-H34: 1.083
O12-H35: 0.960
C13-H36: 1.095
C14-H37: 1.097
C15-H38: 1.092
C15-H39: 1.089
O16-H40: 0.963
C17-H41: 1.094
C17-H42: 1.090
C18-H43: 1.092
C18-H44: 1.094
O19-H45: 0.958
C20-H46: 1.094
C21-H47: 1.094
C21-H48: 1.088
O22-H49: 0.960
C23-H50: 1.089
C23-H51: 1.091

angle: value (degrees)
N1-C2-C3: 177.7
C2-C3-C4: 109.1
C2-C3-C23: 107.8
C4-C3-C23: 115.6
C3-C4-C5: 114.8
C4-C5-C6: 110.4
C4-C5-C9: 113.1
C6-C5-C9: 110.2
C5-C6-C7: 112.8
C6-C7-O8: 112.1
C5-C9-C10: 111.4
C5-C9-C13: 115.8
C10-C9-C13: 111.7
C9-C10-N11: 128.3